Electron affinities of radicals (calculated, gas phase, 298.15 K, machine-learned potential, ±1.9 kJ/mol):

{"radical": "CC([O])(O)CCCO", "anion": "CC([O-])(O)CCCO", "electron_affinity_kj_per_mol": 303}
{"radical": "[CH2]C(=O)OC(O)COC", "anion": "[CH2-]C(=O)OC(O)COC", "electron_affinity_kj_per_mol": 213}
{"radical": "[C]#CCC(C)(C)S", "anion": "[C-]#CCC(C)(C)S", "electron_affinity_kj_per_mol": 312}
{"radical": "C#CCC(C)(C)[S]", "anion": "C#CCC(C)(C)[S-]", "electron_affinity_kj_per_mol": 225}
{"radical": "O=C[CH]SCCCO", "anion": "O=C[CH-]SCCCO", "electron_affinity_kj_per_mol": 225}
{"radical": "[O]CCCSCC=O", "anion": "O=CCSCCC[O-]", "electron_affinity_kj_per_mol": 210}